**Enthalpies of isomers, calculated (isolated molecules, 298.15 K)**

**C7H8N2OS (±2 kJ/mol)**

isomer: enthalpy above the lowest of these (kJ/mol)
- C#Cc1nnc([C@H](C)CO)s1: 141.3
- C1C[C@H]2Sc3nnoc3[C@H]2C1: 99.1
- CSc1cnccc1/C=N/O: 79.9
- O[C@H](c1ccnnc1)[C@@H]1CS1: 77.2
- c1cc2c(nn1)SCCCO2: 53.7
- NNc1ccc(C=O)cc1S: 0.0

**C8H10O2 (±1.9 kJ/mol)**

- C#CCCC(=C=O)COC: 90.2
- C#C[C@]1(C)CC[C@@H]1OC=O: 0.0

**C16H22FNO (±1.2 kJ/mol)**

- CCc1cc(F)c2c(c1)[C@H](C=O)CC[C@@H](N(C)C)C2: 1.8
- CCc1cc(F)c2c(c1)[C@H](C=O)CC[C@H](N(C)C)C2: 0.0

**C14H24N6O (±4 kJ/mol)**

- NN[C@H]1[C@H]2C[C@H](NO)NCC[C@@]12CCCc1ccnnc1: 53.5
- CCN(c1ccnnn1)[C@@]1(N(C)C)CC[C@@H](/C=N\O)CC1: 0.0